## Isomers (computed, isolated molecules, 298.15 K, machine-learned potential, ±0.2 kcal/mol)

### C12H18N4O3S

isomer	ΔH relative to the lowest isomer listed (kcal/mol)
O=[N+]([O-])c1ccnn1C[C@@H]1N[C@@H]2CCCO[C@@H]2CCS1	0.0
O=[N+]([O-])c1ccnn1C[C@@H]1N[C@@H]2CCCO[C@H]2CCS1	1.0
O=[N+]([O-])c1ccnn1C[C@@H]1N[C@H]2CCCO[C@@H]2CCS1	1.2
O=[N+]([O-])c1ccnn1C[C@@H]1N[C@H]2CCCO[C@H]2CCS1	5.9

### C7H7F2NO

isomer	ΔH relative to the lowest isomer listed (kcal/mol)
C#CC[C@@H]1C(=O)N[C@H]1C(F)F	0.0
C#CC[C@@H]1C(=O)N[C@@H]1C(F)F	1.5

### C10H14

isomer	ΔH relative to the lowest isomer listed (kcal/mol)
C#CC/C=C(/CC)C1CC1	0.0
C#CC/C=C(\CC)C1CC1	0.4

### C15H18

isomer	ΔH relative to the lowest isomer listed (kcal/mol)
CC#C[C@H]1CC[C@H](c2ccccc2)CC1	0.0
CC#C[C@H]1CC[C@@H](c2ccccc2)CC1	2.8